Tautomeric equilibria (calculated, gas phase, 298.15 K, ±0.4 kcal/mol)

| tautomer A | tautomer B | ΔH (A to B) (kcal/mol) | ΔG (A to B) (kcal/mol) |
| --- | --- | --- | --- |
| CC(N=O)=C(O)O | CC(=NO)C(=O)O | -25.6 | -25.9 |
| CC(N=O)C(=O)O | CC(=NO)C(=O)O | -19.5 | -18.9 |
| CC(C)C(C)N=O | CC(=NO)C(C)C | -17.6 | -17.5 |
| CC(N=O)C(F)F | CC(=NO)C(F)F | -17.5 | -17.8 |
| CC(N=O)C1CC1 | CC(=NO)C1CC1 | -17.8 | -17.2 |
| CC(N=O)C1CCC1 | CC(=NO)C1CCC1 | -17.0 | -16.7 |
| CC(N=O)P(C)C | CC(=NO)P(C)C | -15.8 | -15.8 |
| CC(N=O)S(C)(=O)=O | CC(=NO)S(C)(=O)=O | -15.8 | -16.2 |
| C=c1ccc(=C(C)NO)cc1 | CC(=NO)c1ccc(C)cc1 | -34.3 | -34.8 |
| Cc1ccc(C(C)N=O)cc1 | CC(=NO)c1ccc(C)cc1 | -18.7 | -18.7 |
| C=C(NO)c1ccc(N)cc1 | CC(=NO)c1ccc(N)cc1 | -14.9 | -15.0 |
| CC(N=O)c1ccc(N)cc1 | CC(=NO)c1ccc(N)cc1 | -18.9 | -18.5 |
| CC(NO)=C1C=CC(=N)C=C1 | CC(=NO)c1ccc(N)cc1 | -31.7 | -31.2 |
| CC(N=O)c1ccccc1 | CC(=NO)c1ccccc1 | -18.7 | -18.5 |
| CC(N=O)c1ccco1 | CC(=NO)c1ccco1 | -20.1 | -19.2 |
| CC(N=O)c1cccs1 | CC(=NO)c1cccs1 | -20.0 | -19.1 |